Calculated reaction energies (gas phase, 298.15 K, ±0.03 eV)

reaction	heat of reaction (eV)	ΔG (eV)
CSN1CCOC(S)C1 + chlorine, ClCl = CSN1CC(S)OC(Cl)C1 + hydrogen chloride, Cl	-1.343	-1.336
CSN1CCOC(S)C1 + chlorine, ClCl = CSN1CC(S)OCC1Cl + hydrogen chloride, Cl	-1.356	-1.357